**Bonds broken and formed, computed (isolated molecules, 298.15 K, bond dissociation enthalpies in kJ/mol, from a machine-learned potential, ±1.8 kJ/mol)**

O=C(C1CO1)[N+](=O)[O-] + ammonia, N → N[N+](=O)[O-] + formyloxirane, O=CC1CO1
Broken: N-C in O=C(C1CO1)[N+](=O)[O-] 205.4, N-H in ammonia, N 448.6
Formed: N-N in N[N+](=O)[O-] 215.4, C-H in formyloxirane, O=CC1CO1 381.7
ΔH = 654.0 - 597.1 = 56.9 kJ/mol

methyloxirane, CC1CO1 + hydrogen sulfide, S → mercaptooxirane, SC1CO1 + methane, C
Broken: C-C in methyloxirane, CC1CO1 404.7, S-H in hydrogen sulfide, S 380.5
Formed: C-S in mercaptooxirane, SC1CO1 330.7, C-H in methane, C 438.0
ΔH = 785.2 - 768.7 = 16.5 kJ/mol

methoxyoxirane, COC1CO1 + hydrogen chloride, Cl → COC1OC1Cl + hydrogen, [H][H]
Broken: C-H in methoxyoxirane, COC1CO1 432.6, Cl-H in hydrogen chloride, Cl 431.1
Formed: C-Cl in COC1OC1Cl 370.4, H-H in hydrogen, [H][H] 435.4
ΔH = 863.7 - 805.8 = 57.9 kJ/mol

dimethylphosphinooxirane, CP(C)C1CO1 + hydrogen, [H][H] → CPC + ethylene oxide, C1CO1
Broken: P-C in dimethylphosphinooxirane, CP(C)C1CO1 323.9, H-H in hydrogen, [H][H] 435.4
Formed: P-H in CPC 335.3, C-H in ethylene oxide, C1CO1 434.8
ΔH = 759.3 - 770.1 = -10.8 kJ/mol